Geometry (computed, gas phase, Å, at the energy minimum)

**CS/C=C/C=C/C1CCC1, C9H14S**

Rotational constants (GHz): 5.730, 0.284, 0.279

24
CS/C=C/C=C/C1CCC1 C9H14S
C 4.823 -0.221 2.718
S 4.375 0.415 1.092
C 2.636 0.395 1.240
C 1.814 0.147 0.207
C 0.372 0.242 0.303
C -0.459 0.008 -0.724
C -1.938 0.086 -0.656
C -2.774 -1.128 -1.144
C -3.802 -0.135 -1.725
C -2.692 0.937 -1.712
H 5.905 -0.154 2.797
H 4.375 0.390 3.499
H 4.515 -1.257 2.829
H 2.235 0.667 2.211
H 2.235 -0.137 -0.751
H -0.043 0.514 1.269
H -0.034 -0.260 -1.689
H -2.257 0.374 0.348
H -2.244 -1.654 -1.939
H -3.103 -1.847 -0.397
H -4.581 0.096 -1.000
H -4.265 -0.379 -2.678
H -2.953 1.958 -1.445
H -2.141 0.943 -2.653

**CS/C=C\C=C/C1CCC1, C9H14S**

Rotational constants (GHz): 4.859, 0.339, 0.334

24
CS/C=C\C=C/C1CCC1 C9H14S
C -3.425 3.246 2.337
S -3.014 1.585 1.773
C -1.682 1.972 0.711
C -0.754 1.090 0.295
C -0.678 -0.288 0.736
C 0.164 -1.223 0.262
C 1.165 -1.066 -0.823
C 2.646 -1.422 -0.521
C 2.750 -2.012 -1.943
C 1.212 -2.138 -1.943
H -3.653 3.889 1.490
H -2.614 3.668 2.923
H -4.311 3.156 2.960
H -1.666 2.991 0.347
H -0.018 1.451 -0.411
H -1.360 -0.574 1.530
H 0.121 -2.212 0.708
H 1.117 -0.076 -1.276
H 2.700 -2.206 0.234
H 3.312 -0.609 -0.240
H 3.336 -2.917 -2.078
H 3.084 -1.262 -2.658
H 0.670 -1.932 -2.863
H 0.898 -3.107 -1.551

**CS/C=C/C=C\Cc1ccccc1, C12H14S**

Rotational constants (GHz): 1.662, 0.236, 0.219

27
CS/C=C/C=C\Cc1ccccc1 C12H14S
C 0.556 -3.877 -3.917
S 0.832 -3.794 -2.138
C -0.469 -2.722 -1.691
C -0.417 -1.904 -0.627
C -1.549 -1.095 -0.218
C -1.592 -0.261 0.834
C -0.484 0.001 1.809
C 0.089 1.393 1.663
C 0.134 2.269 2.744
C 0.675 3.545 2.605
C 1.180 3.957 1.378
C 1.138 3.088 0.291
C 0.593 1.819 0.432
H 1.280 -4.584 -4.315
H 0.710 -2.906 -4.380
H -0.446 -4.241 -4.130
H -1.373 -2.793 -2.288
H 0.505 -1.844 -0.061
H -2.434 -1.175 -0.839
H -2.501 0.307 0.995
H -0.866 -0.113 2.825
H 0.314 -0.732 1.691
H -0.256 1.952 3.702
H 0.701 4.213 3.454
H 1.600 4.946 1.267
H 1.527 3.402 -0.667
H 0.550 1.151 -0.419